Enthalpies of isomers of C5H10O3S, calculated (gas phase, 298.15 K, from a machine-learned potential, ±0.19 kcal/mol):

| isomer | enthalpy above the lowest of these (kcal/mol) |
| --- | --- |
| COO[C@H]1C[C@@H](S)CO1 | 0.0 |
| COO[C@H]1C[C@H](S)CO1 | 0.0 |